# Effects of one substituent (computed, isolated molecules, 298.15 K, machine-learned potential, ±3 kJ/mol)

## Addition of methanol to the carbonyl group with CO

substituent: molecule, product, reaction enthalpy (kJ/mol)
isopropyl: CC(C)CC(=O)CCl, COC(O)(CCl)CC(C)C, -38
amino: NCC(=O)CCl, COC(O)(CN)CCl, -58
carboxy: O=C(O)CC(=O)CCl, COC(O)(CCl)CC(=O)O, -60
hydroxy: O=C(CO)CCl, COC(O)(CO)CCl, -46
benzyl: O=C(CCl)CCc1ccccc1, COC(O)(CCl)CCc1ccccc1, -48
hydroxymethyl: O=C(CCl)CCO, COC(O)(CCl)CCO, -50
methylsulfonyl: CS(=O)(=O)CC(=O)CCl, COC(O)(CCl)CS(C)(=O)=O, -56
2-thienyl: O=C(CCl)Cc1cccs1, COC(O)(CCl)Cc1cccs1, -52

## Bond dissociation enthalpy

substituent: molecule, product, bond dissociation enthalpy (kJ/mol)
benzyl: Fc1cccc(CCc2ccccc2)c1, Fc1cc[c]c(CCc2ccccc2)c1 + [H], 475
hydroxymethyl: OCCc1cccc(F)c1, OCCc1[c]ccc(F)c1 + [H], 476
ethyl: CCCc1cccc(F)c1, CCCc1[c]ccc(F)c1 + [H], 475
phenyl: Fc1cccc(Cc2ccccc2)c1, Fc1cc[c]c(Cc2ccccc2)c1 + [H], 475
amino: NCc1cccc(F)c1, NCc1[c]ccc(F)c1 + [H], 475
fluoro: FCc1cccc(F)c1, FCc1[c]ccc(F)c1 + [H], 475
chloromethyl: Fc1cccc(CCCl)c1, Fc1cc[c]c(CCCl)c1 + [H], 476
2-hydroxyethyl: OCCCc1cccc(F)c1, OCCCc1[c]ccc(F)c1 + [H], 476

## Loss of hydrogen from the alcohol

substituent: molecule, product, reaction enthalpy (kJ/mol)
isopropenyl: C=C(C)CC(=O)CC(O)c1ccccc1, C=C(C)CC(=O)CC(=O)c1ccccc1 + [H][H], 64
carboxymethyl: O=C(O)CCC(=O)CC(O)c1ccccc1, O=C(O)CCC(=O)CC(=O)c1ccccc1 + [H][H], 65
amino: NCC(=O)CC(O)c1ccccc1, NCC(=O)CC(=O)c1ccccc1 + [H][H], 63
isopropyl: CC(C)CC(=O)CC(O)c1ccccc1, CC(C)CC(=O)CC(=O)c1ccccc1 + [H][H], 62
methoxycarbonyl: COC(=O)CC(=O)CC(O)c1ccccc1, COC(=O)CC(=O)CC(=O)c1ccccc1 + [H][H], 59
acetyl: CC(=O)CC(=O)CC(O)c1ccccc1, CC(=O)CC(=O)CC(=O)c1ccccc1 + [H][H], 64
propynyl: CC#CCC(=O)CC(O)c1ccccc1, CC#CCC(=O)CC(=O)c1ccccc1 + [H][H], 59
H: CC(=O)CC(O)c1ccccc1, CC(=O)CC(=O)c1ccccc1 + [H][H], 63